## Conformers, computed (isolated molecules, atoms numbered as in the SMILES, hydrogens last, from a machine-learned potential, ±0.1 kcal/mol)

### CC#C[C@@H](O)/C=C\O

{"conformer": "1", "shape": "C3-C4-O5-H13 54°; C3-C4-C6-C7 -160°; C6-C7-O8-H16 10°; hydrogen bond O8-H···O5 1.90 Å", "energy_above_the_lowest_kcal_per_mol": 0.00}
{"conformer": "2", "shape": "C3-C4-O5-H13 -30°; C3-C4-C6-C7 -114°; C6-C7-O8-H16 -2°; hydrogen bond O8-H···O5 1.84 Å", "energy_above_the_lowest_kcal_per_mol": 0.43}
{"conformer": "3", "shape": "C3-C4-O5-H13 75°; C3-C4-C6-C7 -11°; C6-C7-O8-H16 3°", "energy_above_the_lowest_kcal_per_mol": 0.98}
{"conformer": "4", "shape": "C3-C4-O5-H13 -176°; C3-C4-C6-C7 -84°; C6-C7-O8-H16 -6°; hydrogen bond O8-H···O5 1.95 Å", "energy_above_the_lowest_kcal_per_mol": 1.47}
{"conformer": "5", "shape": "C3-C4-O5-H13 -43°; C3-C4-C6-C7 114°; C6-C7-O8-H16 176°", "energy_above_the_lowest_kcal_per_mol": 4.51}

### CC#C[C@@H](O)/C=C/OC(F)(F)F

{"conformer": "1", "shape": "C3-C4-O5-H17 60°; C3-C4-C6-C7 -1°; C6-C7-O8-C9 179°; C7-O8-C9-F10 -180°", "energy_above_the_lowest_kcal_per_mol": 0.00}
{"conformer": "2", "shape": "C3-C4-O5-H17 60°; C3-C4-C6-C7 -1°; C6-C7-O8-C9 -171°; C7-O8-C9-F10 61°", "energy_above_the_lowest_kcal_per_mol": 0.04}
{"conformer": "3", "shape": "C3-C4-O5-H17 -39°; C3-C4-C6-C7 -120°; C6-C7-O8-C9 -178°; C7-O8-C9-F10 60°", "energy_above_the_lowest_kcal_per_mol": 0.87}
{"conformer": "4", "shape": "C3-C4-O5-H17 -40°; C3-C4-C6-C7 -120°; C6-C7-O8-C9 -177°; C7-O8-C9-F10 180°", "energy_above_the_lowest_kcal_per_mol": 0.87}
{"conformer": "5", "shape": "C3-C4-O5-H17 38°; C3-C4-C6-C7 -130°; C6-C7-O8-C9 -177°; C7-O8-C9-F10 60°", "energy_above_the_lowest_kcal_per_mol": 0.90}

### CC#C[C@@H](O)/C=C\P(C)C

{"conformer": "1", "shape": "C3-C4-O5-H15 -47°; C3-C4-C6-C7 97°; C6-C7-P8-C9 -99°", "energy_above_the_lowest_kcal_per_mol": 0.00}
{"conformer": "2", "shape": "C3-C4-O5-H15 -46°; C3-C4-C6-C7 97°; C6-C7-P8-C9 -98°", "energy_above_the_lowest_kcal_per_mol": 0.01}
{"conformer": "3", "shape": "C3-C4-O5-H15 -46°; C3-C4-C6-C7 95°; C6-C7-P8-C9 -94°", "energy_above_the_lowest_kcal_per_mol": 0.02}
{"conformer": "4", "shape": "C3-C4-O5-H15 56°; C3-C4-C6-C7 -105°; C6-C7-P8-C9 -99°", "energy_above_the_lowest_kcal_per_mol": 0.34}
{"conformer": "5", "shape": "C3-C4-O5-H15 -177°; C3-C4-C6-C7 110°; C6-C7-P8-C9 -88°", "energy_above_the_lowest_kcal_per_mol": 0.62}

### CC#C[C@@H](O)/C=C/c1ccc(C#N)cc1

{"conformer": "1", "shape": "C3-C4-O5-H20 57°; C3-C4-C6-C7 1°; C6-C7-C8-C9 171°", "energy_above_the_lowest_kcal_per_mol": 0.00}
{"conformer": "2", "shape": "C3-C4-O5-H20 58°; C3-C4-C6-C7 1°; C6-C7-C8-C9 170°", "energy_above_the_lowest_kcal_per_mol": 0.00}
{"conformer": "3", "shape": "C3-C4-O5-H20 43°; C3-C4-C6-C7 -130°; C6-C7-C8-C9 165°", "energy_above_the_lowest_kcal_per_mol": 0.38}
{"conformer": "4", "shape": "C3-C4-O5-H20 40°; C3-C4-C6-C7 -128°; C6-C7-C8-C9 12°", "energy_above_the_lowest_kcal_per_mol": 0.50}
{"conformer": "5", "shape": "C3-C4-O5-H20 -36°; C3-C4-C6-C7 119°; C6-C7-C8-C9 12°", "energy_above_the_lowest_kcal_per_mol": 0.73}